Geometry (calculated, isolated molecules, Å, at the energy minimum)

14
C3H3BN2O5
B -0.794 -0.105 1.927
O -0.111 -1.424 -0.078
C -0.208 -0.182 0.476
O 1.453 -0.414 -3.628
H -1.109 -2.025 2.087
C 0.250 0.733 -0.419
O -1.208 -1.213 2.587
N 0.412 -1.344 -1.343
O -0.871 1.120 2.491
C 0.616 -0.066 -1.521
O 1.324 1.619 -2.858
H 0.317 1.799 -0.320
H -1.247 1.096 3.374
N 1.177 0.407 -2.776

Structure: O=[N+]([O-])c1cc(B(O)O)on1